Conformers of C[C@@H]1N[C@H](C(F)(F)F)C[C@@](N)(/C=N/c2csnn2)[C@@H]1[N+](=O)[O-], computed (gas phase, atoms numbered as in the SMILES, hydrogens last, ±0.1 kcal/mol):

| conformer | shape | ΔE (kcal/mol) |
| --- | --- | --- |
| 1 | N3-C4-C5-F6 -179°; C9-C10-N11-H31 -174°; C9-C10-C12-N13 125°; C12-N13-C14-C15 -169°; C10-C19-N20-O21 -64°; C1 on C2 equatorial; C5 on C4 equatorial; N11 on C10 equatorial; C12 on C10 axial; N20 on C19 axial | 0.00 |
| 2 | N3-C4-C5-F6 -59°; C9-C10-N11-H31 59°; C9-C10-C12-N13 -8°; C12-N13-C14-C15 178°; C10-C19-N20-O21 110°; C1 on C2 equatorial; C5 on C4 equatorial; N11 on C10 equatorial; C12 on C10 axial; N20 on C19 axial; hydrogen bond N3-H···O22 2.30 Å | 1.21 |
| 3 | N3-C4-C5-F6 -64°; C9-C10-N11-H31 -56°; C9-C10-C12-N13 128°; C12-N13-C14-C15 -170°; C10-C19-N20-O21 136°; C1 on C2 equatorial; C5 on C4 equatorial; N11 on C10 equatorial; C12 on C10 axial; N20 on C19 axial | 2.30 |